## Reaction enthalpies from bond strengths, computed (gas phase, 298.15 K, bond dissociation enthalpies in kJ/mol, from a machine-learned potential, ±2 kJ/mol)

CC(N=O)c1ccc(C(F)(F)F)cc1 + C -> Cc1ccc(C(C)N=O)cc1 + FC(F)F
Broken: C-C in CC(N=O)c1ccc(C(F)(F)F)cc1 462.1, C-H in C 438.0
Formed: C-C in Cc1ccc(C(C)N=O)cc1 433.2, C-H in FC(F)F 446.1
ΔH = 900.1 - 879.3 = 20.8 kJ/mol

CC(=O)C1CC(=O)N(C=O)C1 + Cl -> O=CN1CC(C(=O)CCl)CC1=O + [H][H]
Broken: C-H in CC(=O)C1CC(=O)N(C=O)C1 402.0, Cl-H in Cl 431.1
Formed: C-Cl in O=CN1CC(C(=O)CCl)CC1=O 314.9, H-H in [H][H] 435.4
ΔH = 833.1 - 750.3 = 82.8 kJ/mol

CCCC(=O)C(=O)CS + OO -> CO + O=C(CS)C(=O)CCO
Broken: C-C in CCCC(=O)C(=O)CS 374.8, O-O in OO 209.5
Formed: C-O in CO 384.1, C-O in O=C(CS)C(=O)CCO 398.2
ΔH = 584.3 - 782.3 = -198.0 kJ/mol

COC(=O)C(O)C=CC(N)=O + ClCl -> NC(=O)C=CC(O)C(=O)OCCl + Cl
Broken: C-H in COC(=O)C(O)C=CC(N)=O 419.9, Cl-Cl in ClCl 242.0
Formed: C-Cl in NC(=O)C=CC(O)C(=O)OCCl 344.9, H-Cl in Cl 431.1
ΔH = 661.9 - 776.0 = -114.1 kJ/mol

CSc1ccc2c(OC(C)=O)c[nH]c2c1 + ClCl -> Cl + CSc1ccc2c(OC(=O)CCl)c[nH]c2c1
Broken: H-C in CSc1ccc2c(OC(C)=O)c[nH]c2c1 409.6, Cl-Cl in ClCl 242.0
Formed: H-Cl in Cl 431.1, C-Cl in CSc1ccc2c(OC(=O)CCl)c[nH]c2c1 313.7
ΔH = 651.6 - 744.8 = -93.2 kJ/mol

CC(=O)CCNC(=O)C(N)c1ccco1 + Br -> Brc1ccco1 + CC(=O)CCNC(=O)CN
Broken: C-C in CC(=O)CCNC(=O)C(N)c1ccco1 393.6, Br-H in Br 364.7
Formed: C-Br in Brc1ccco1 359.6, C-H in CC(=O)CCNC(=O)CN 344.7
ΔH = 758.3 - 704.3 = 54.0 kJ/mol

O=C(O)CC1CN1 + C -> COC(=O)CC1CN1 + [H][H]
Broken: O-H in O=C(O)CC1CN1 461.2, C-H in C 438.0
Formed: O-C in COC(=O)CC1CN1 368.0, H-H in [H][H] 435.4
ΔH = 899.2 - 803.4 = 95.8 kJ/mol